# Computed bond lengths and angles (isolated molecules, atoms numbered as in the SMILES, hydrogens last)

## NN[C@]1(Nc2cc(O)n[nH]2)CNC[C@H]2CCO[C@@H]21

bond: length (Å)
- N1-N2: 1.419
- N2-C3: 1.455
- C3-N4: 1.470
- N4-C5: 1.393
- C5:C6: 1.385
- C6:C7: 1.408
- C7-O8: 1.349
- C7:N9: 1.317
- N9:N10: 1.366
- C3-C11: 1.548
- C11-N12: 1.450
- N12-C13: 1.465
- C13-C14: 1.516
- C14-C15: 1.522
- C15-C16: 1.538
- C16-O17: 1.445
- O17-C18: 1.424
- C18-C3: 1.523
- N10:C5: 1.345
- C18-C14: 1.515

angle: value (degrees)
- N1-N2-C3: 116.7
- N2-C3-N4: 116.1
- N2-C3-C11: 110.0
- N2-C3-C18: 108.6
- N4-C3-C11: 105.4
- N4-C3-C18: 111.5
- C11-C3-C18: 104.6
- C3-N4-C5: 121.0
- N4-C5-C6: 130.0
- N4-C5-N10: 122.7
- C6-C5-N10: 107.3
- C5-C6-C7: 103.2
- C6-C7-O8: 125.1
- C6-C7-N9: 113.4

## NN[C@]1(Nc2cc(O)n[nH]2)CNC[C@@H]2CCO[C@H]21

bond: length (Å)
- N1-N2: 1.430
- N2-C3: 1.466
- C3-N4: 1.449
- N4-C5: 1.391
- C5:C6: 1.382
- C6:C7: 1.408
- C7-O8: 1.350
- C7:N9: 1.317
- N9:N10: 1.367
- C3-C11: 1.546
- C11-N12: 1.455
- N12-C13: 1.459
- C13-C14: 1.512
- C14-C15: 1.521
- C15-C16: 1.540
- C16-O17: 1.442
- O17-C18: 1.415
- C18-C3: 1.529
- N10:C5: 1.349
- C18-C14: 1.517

angle: value (degrees)
- N1-N2-C3: 115.8
- N2-C3-N4: 107.6
- N2-C3-C11: 106.5
- N2-C3-C18: 114.0
- N4-C3-C11: 113.8
- N4-C3-C18: 110.5
- C11-C3-C18: 104.5
- C3-N4-C5: 118.9
- N4-C5-C6: 130.3
- N4-C5-N10: 122.4
- C6-C5-N10: 107.2
- C5-C6-C7: 103.3
- C6-C7-O8: 125.0
- C6-C7-N9: 113.6

## NN[C@]1(Nc2cc(O)n[nH]2)CNC[C@@H]2CCO[C@@H]21

bond: length (Å)
- N1-N2: 1.425
- N2-C3: 1.468
- C3-N4: 1.467
- N4-C5: 1.396
- C5:C6: 1.383
- C6:C7: 1.409
- C7-O8: 1.349
- C7:N9: 1.317
- N9:N10: 1.364
- C3-C11: 1.534
- C11-N12: 1.452
- N12-C13: 1.453
- C13-C14: 1.533
- C14-C15: 1.529
- C15-C16: 1.537
- C16-O17: 1.434
- O17-C18: 1.421
- C18-C3: 1.534
- N10:C5: 1.345
- C18-C14: 1.530

angle: value (degrees)
- N1-N2-C3: 118.0
- N2-C3-N4: 104.2
- N2-C3-C11: 110.3
- N2-C3-C18: 114.8
- N4-C3-C11: 112.8
- N4-C3-C18: 104.6
- C11-C3-C18: 109.9
- C3-N4-C5: 118.2
- N4-C5-C6: 130.7
- N4-C5-N10: 121.9
- C6-C5-N10: 107.3
- C5-C6-C7: 103.2
- C6-C7-O8: 125.0
- C6-C7-N9: 113.4

## ON[C@H]1C[C@H]2C[C@H](Cl)N[C@]2(C(F)(F)F)N1C#C[C@H]1CCCO1

bond: length (Å)
- O1-N2: 1.429
- N2-C3: 1.449
- C3-C4: 1.545
- C4-C5: 1.513
- C5-C6: 1.513
- C6-C7: 1.551
- C7-Cl8: 1.818
- C7-N9: 1.449
- N9-C10: 1.440
- C10-C11: 1.550
- C11-F12: 1.329
- C11-F13: 1.341
- C11-F14: 1.342
- C10-N15: 1.449
- N15-C16: 1.341
- C16#C17: 1.210
- C17-C18: 1.468
- C18-C19: 1.524
- C19-C20: 1.532
- C20-C21: 1.537
- C21-O22: 1.441
- N15-C3: 1.504
- O22-C18: 1.434
- C10-C5: 1.522

angle: value (degrees)
- O1-N2-C3: 109.3
- N2-C3-C4: 111.4
- N2-C3-N15: 111.9
- C4-C3-N15: 104.7
- C3-C4-C5: 100.0
- C4-C5-C6: 134.2
- C4-C5-C10: 104.1
- C6-C5-C10: 103.8
- C5-C6-C7: 98.8
- C6-C7-Cl8: 109.7
- C6-C7-N9: 107.2
- Cl8-C7-N9: 110.3
- C7-N9-C10: 109.0
- N9-C10-C11: 108.2

## ON[C@H]1C[C@H]2C[C@H](Cl)N[C@@]2(C(F)(F)F)N1C#C[C@@H]1CCCO1

bond: length (Å)
- O1-N2: 1.435
- N2-C3: 1.441
- C3-C4: 1.518
- C4-C5: 1.533
- C5-C6: 1.531
- C6-C7: 1.519
- C7-Cl8: 1.782
- C7-N9: 1.445
- N9-C10: 1.444
- C10-C11: 1.532
- C11-F12: 1.333
- C11-F13: 1.334
- C11-F14: 1.341
- C10-N15: 1.451
- N15-C16: 1.341
- C16#C17: 1.210
- C17-C18: 1.469
- C18-C19: 1.532
- C19-C20: 1.537
- C20-C21: 1.540
- C21-O22: 1.428
- N15-C3: 1.469
- O22-C18: 1.421
- C10-C5: 1.555

angle: value (degrees)
- O1-N2-C3: 109.1
- N2-C3-C4: 113.8
- N2-C3-N15: 113.7
- C4-C3-N15: 102.0
- C3-C4-C5: 106.2
- C4-C5-C6: 114.4
- C4-C5-C10: 105.7
- C6-C5-C10: 103.4
- C5-C6-C7: 102.5
- C6-C7-Cl8: 112.9
- C6-C7-N9: 102.2
- Cl8-C7-N9: 110.8
- C7-N9-C10: 106.7
- N9-C10-C11: 108.5

## ON[C@H]1C[C@@H]2C[C@H](Cl)N[C@]2(C(F)(F)F)N1C#C[C@@H]1CCCO1

bond: length (Å)
- O1-N2: 1.419
- N2-C3: 1.437
- C3-C4: 1.521
- C4-C5: 1.531
- C5-C6: 1.542
- C6-C7: 1.520
- C7-Cl8: 1.849
- C7-N9: 1.414
- N9-C10: 1.441
- C10-C11: 1.529
- C11-F12: 1.336
- C11-F13: 1.336
- C11-F14: 1.332
- C10-N15: 1.463
- N15-C16: 1.348
- C16#C17: 1.209
- C17-C18: 1.470
- C18-C19: 1.531
- C19-C20: 1.537
- C20-C21: 1.541
- C21-O22: 1.428
- N15-C3: 1.483
- O22-C18: 1.419
- C10-C5: 1.546

angle: value (degrees)
- O1-N2-C3: 110.8
- N2-C3-C4: 112.9
- N2-C3-N15: 112.6
- C4-C3-N15: 102.8
- C3-C4-C5: 107.0
- C4-C5-C6: 116.9
- C4-C5-C10: 105.6
- C6-C5-C10: 104.0
- C5-C6-C7: 105.6
- C6-C7-Cl8: 110.2
- C6-C7-N9: 103.8
- Cl8-C7-N9: 113.7
- C7-N9-C10: 110.3
- N9-C10-C11: 108.4